**Reaction energies, computed (gas phase, 298.15 K, ±0.7 kcal/mol)**

reaction: type; heat of reaction (kcal/mol)
- CC(C)(C)N1CCC([N+](=O)[O-])CC1 + chlorine, ClCl = CC(C)(CCl)N1CCC([N+](=O)[O-])CC1 + hydrogen chloride, Cl: chlorination of a saturated carbon; -27.7
- CC(C)(C)N1CCC(c2ccccc2)CC1 + chlorine, ClCl = CC(C)(C)N1CCC(c2ccccc2)CC1Cl + hydrogen chloride, Cl: chlorination of a saturated carbon; -37.4
- CC(C)(C)N1CCCCC1 + methane, C = ethane, CC + CC(C)N1CCCCC1: exchange of groups with methane; 3.2
- CC(C)C1CCN(C#N)CC1 + water, O = CC(C)C1CCN(C(N)=O)CC1: addition of water to the C≡N bond; -28.8
- CC(C)C1CCN(C(=O)O)CC1 + methanol, CO = COC(=O)N1CCC(C(C)C)CC1 + water, O: esterification with methanol; -3.9
- CC(C)C1CCN(C(C)C)CC1 + methane, C = CC1CCN(C(C)C)CC1 + propane, CCC: exchange of groups with methane; 2.8